## Electron affinities of radicals (calculated, isolated molecules, 298.15 K, from a machine-learned potential, ±0.02 eV)

{"radical": "CC(C)CC#C[CH]C(=O)O", "anion": "CC(C)CC#C[CH-]C(=O)O", "electron_affinity_ev": 1.974}
{"radical": "CC(C)CC#CCC([O])=O", "anion": "CC(C)CC#CCC(=O)[O-]", "electron_affinity_ev": 3.635}